**Calculated reaction thermochemistry (gas phase, 298.15 K, from a machine-learned potential, ±0.03 eV)**

reaction	type	heat of reaction (eV)	Gibbs energy of reaction (eV)
COC(=O)C=CNC(C)=O + water, O = COC(=O)CC(O)NC(C)=O	addition of water to the C=C bond	-0.238	0.253
COC(=O)C=CNC(C)=O + 1,3-butadiene, C=CC=C = COC(=O)C1CC=CCC1NC(C)=O	Diels-Alder reaction with 1,3-butadiene	-1.352	-0.715
COC(=O)C=COC(F)(F)F + 1,3-butadiene, C=CC=C = COC(=O)C1CC=CCC1OC(F)(F)F	Diels-Alder reaction with 1,3-butadiene	-1.770	-1.114
COC(=O)C=COC(F)(F)F + water, O = COC(=O)C(O)COC(F)(F)F	addition of water to the C=C bond	-0.401	0.104
COC(=O)C=CP(=O)(OC)OC + hydrogen, [H][H] = COC(=O)CCP(=O)(OC)OC	hydrogenation of the C=C bond	-1.382	-0.959
COC(=O)C=CP(=O)(OC)OC + hydrogen bromide, Br = COC(=O)C(Br)CP(=O)(OC)OC	addition of hydrogen bromide to the C=C bond	-0.628	-0.122